## Bond dissociation enthalpy by substituent (computed, isolated molecules, 298.15 K, ±3 kJ/mol)

substituent: molecule; product; bond dissociation enthalpy (kJ/mol)
dimethylamino: C=Cc1ccc(N(C)C)o1; C=Cc1[c]cc(N(C)C)o1 + [H]; 500
cyclopropyl: C=Cc1ccc(C2CC2)o1; C=Cc1[c]cc(C2CC2)o1 + [H]; 501
hydroxy: C=Cc1ccc(O)o1; C=Cc1[c]cc(O)o1 + [H]; 501
isopropyl: C=Cc1ccc(C(C)C)o1; C=Cc1[c]cc(C(C)C)o1 + [H]; 501
methyl: C=Cc1ccc(C)o1; C=Cc1[c]cc(C)o1 + [H]; 501
acetamido: C=Cc1ccc(NC(C)=O)o1; C=Cc1[c]cc(NC(C)=O)o1 + [H]; 501
acetoxy: C=Cc1ccc(OC(C)=O)o1; C=Cc1[c]cc(OC(C)=O)o1 + [H]; 501
hydroxymethyl: C=Cc1ccc(CO)o1; C=Cc1[c]cc(CO)o1 + [H]; 502
bromo: C=Cc1ccc(Br)o1; C=Cc1[c]cc(Br)o1 + [H]; 502
H: C=Cc1ccco1; C=Cc1[c]cco1 + [H]; 502
carbamoyl: C=Cc1ccc(C(N)=O)o1; C=Cc1[c]cc(C(N)=O)o1 + [H]; 503
methylsulfonyl: C=Cc1ccc(S(C)(=O)=O)o1; C=Cc1[c]cc(S(C)(=O)=O)o1 + [H]; 504

vinyl: C=CCOC(=O)c1cccc(-c2ccccc2)c1; C=CCOC(=O)c1c[c]cc(-c2ccccc2)c1 + [H]; 472
methyl: CCOC(=O)c1cccc(-c2ccccc2)c1; CCOC(=O)c1c[c]cc(-c2ccccc2)c1 + [H]; 472
amino: NCOC(=O)c1cccc(-c2ccccc2)c1; NCOC(=O)c1c[c]cc(-c2ccccc2)c1 + [H]; 472
H: COC(=O)c1cccc(-c2ccccc2)c1; COC(=O)c1c[c]cc(-c2ccccc2)c1 + [H]; 472
ethyl: CCCOC(=O)c1cccc(-c2ccccc2)c1; CCCOC(=O)c1c[c]cc(-c2ccccc2)c1 + [H]; 472
ethynyl: C#CCOC(=O)c1cccc(-c2ccccc2)c1; C#CCOC(=O)c1c[c]cc(-c2ccccc2)c1 + [H]; 473
methylthio: CSCOC(=O)c1cccc(-c2ccccc2)c1; CSCOC(=O)c1c[c]cc(-c2ccccc2)c1 + [H]; 473
hydroxymethyl: O=C(OCCO)c1cccc(-c2ccccc2)c1; O=C(OCCO)c1c[c]cc(-c2ccccc2)c1 + [H]; 473
mercapto: O=C(OCS)c1cccc(-c2ccccc2)c1; O=C(OCS)c1c[c]cc(-c2ccccc2)c1 + [H]; 473
formyl: O=CCOC(=O)c1cccc(-c2ccccc2)c1; O=CCOC(=O)c1c[c]cc(-c2ccccc2)c1 + [H]; 473
fluoro: O=C(OCF)c1cccc(-c2ccccc2)c1; O=C(OCF)c1c[c]cc(-c2ccccc2)c1 + [H]; 473
chloro: O=C(OCCl)c1cccc(-c2ccccc2)c1; O=C(OCCl)c1c[c]cc(-c2ccccc2)c1 + [H]; 473

2-oxopropyl: CC(=O)CCCC(Br)C(F)(F)F; CC(=O)CC[CH]C(Br)C(F)(F)F + [H]; 403
dihydroxyboryl: OB(O)CCC(Br)C(F)(F)F; OB(O)C[CH]C(Br)C(F)(F)F + [H]; 405
H: CCC(Br)C(F)(F)F; C[CH]C(Br)C(F)(F)F + [H]; 406
propargyl: C#CCCCC(Br)C(F)(F)F; C#CCC[CH]C(Br)C(F)(F)F + [H]; 408
4-cyanophenyl: N#Cc1ccc(CCC(Br)C(F)(F)F)cc1; N#Cc1ccc(C[CH]C(Br)C(F)(F)F)cc1 + [H]; 409
carbamoyl: NC(=O)CCC(Br)C(F)(F)F; NC(=O)C[CH]C(Br)C(F)(F)F + [H]; 413
methoxycarbonyl: COC(=O)CCC(Br)C(F)(F)F; COC(=O)C[CH]C(Br)C(F)(F)F + [H]; 414
4-chlorophenyl: FC(F)(F)C(Br)CCc1ccc(Cl)cc1; FC(F)(F)C(Br)[CH]Cc1ccc(Cl)cc1 + [H]; 414
trifluoromethoxy: FC(F)(F)OCCC(Br)C(F)(F)F; FC(F)(F)OC[CH]C(Br)C(F)(F)F + [H]; 416